Relaxed molecules: calculated positions (Å); atoms in no particular order

atom  x (Å)   y (Å)   z (Å)
C1    1.196   -1.581  1.848
N2    -0.898  2.061   -1.783
C3    3.241   -0.599  1.126
C4    2.563   -1.405  2.023
H5    -0.699  2.362   -0.837
C6    2.602   0.032   0.067
H7    -1.269  -1.981  1.257
H8    -2.957  2.656   -1.645
H9    0.649   -2.212  2.535
H10   -3.837  0.502   -1.220
H11   -0.615  2.813   -2.396
C12   0.522   -0.962  0.796
C13   -1.331  -1.444  -0.798
C14   -2.328  1.802   -1.927
H15   3.100   -1.880  2.829
C16   -1.694  0.091   1.131
O17   5.226   -0.969  2.240
N18   4.686   -0.407  1.299
H19   -2.969  1.716   0.812
C20   -2.486  0.849   0.373
C21   -2.106  -0.670  -1.554
C22   -2.753  0.594   -1.080
H23   0.715   0.329   -0.909
H24   -1.537  0.348   2.171
H25   -2.529  1.583   -2.976
C26   1.237   -0.153  -0.092
H27   -0.893  -2.343  -1.216
H28   -2.293  -0.954  -2.584
H29   3.173   0.649   -0.609
C30   -0.977  -1.133  0.629
O31   5.264   0.306   0.490

Bonds of each atom but hydrogen, with their lengths:
C1: C4 1.389, H9 1.081, C12 1.394
N2: H5 1.012, H11 1.011, C14 1.460
C3: C4 1.383, C6 1.389, N18 1.468
C4: C1 1.389, C3 1.383, H15 1.079
C6: C3 1.389, C26 1.387, H29 1.079
C12: C1 1.394, C26 1.398, C30 1.518
C13: C21 1.331, H27 1.084, C30 1.503
C14: N2 1.460, H8 1.097, C22 1.535, H25 1.090
C16: C20 1.333, H24 1.083, C30 1.505
O17: N18 1.222
N18: C3 1.468, O17 1.222, O31 1.223
C20: C16 1.333, H19 1.085, C22 1.499
C21: C13 1.331, C22 1.497, H28 1.085
C22: H10 1.097, C14 1.535, C20 1.499, C21 1.497
C26: C6 1.387, C12 1.398, H23 1.083
C30: H7 1.095, C12 1.518, C13 1.503, C16 1.505
O31: N18 1.223

Double bonds: C13=C21, C16=C20, O17=N18
Aromatic bonds: C1:C4, C1:C12, C3:C4, C3:C6, C6:C26, C12:C26

SMILES: NC[C@@H]1C=C[C@H](c2ccc([N+](=O)[O-])cc2)C=C1

Atoms in the order of the SMILES: N2, C14, C22, C20, C16, C30, C12, C1, C4, C3, N18, O17, O31, C6, C26, C13, C21

atom  x (Å)   y (Å)   z (Å)
H1    -0.731  0.639   -3.146
H2    -0.649  0.619   -1.363
H3    0.853   0.431   -2.331
C4    -0.215  0.228   -2.283
S5    -0.487  -1.541  -2.333
H6    0.268   -3.021  -0.679
C7    0.476   2.959   0.553
H8    0.950   2.406   -0.255
H9    -1.790  -0.689  1.156
H10   -0.964  -2.025  1.998
O11   1.921   0.096   0.146
C12   0.465   0.589   1.960
C13   -1.161  -1.567  1.028
H14   -0.113  3.777   0.147
O15   -1.923  -1.760  -2.015
S16   -0.671  1.911   1.465
C17   0.458   -1.958  -0.824
C18   0.898   -0.203  0.749
H19   1.354   1.023   2.411
H20   -1.705  -2.263  0.398
H21   1.508   -1.783  -1.043
H22   -0.062  -0.008  2.700
H23   1.238   3.357   1.219
N24   0.081   -1.217  0.345

Bonds of each atom but hydrogen, with their lengths:
C4: H1 1.086, H2 1.090, H3 1.088, S5 1.790
S5: C4 1.790, O15 1.487, C17 1.829
C7: H8 1.088, H14 1.087, S16 1.802, H23 1.087
O11: C18 1.225
C12: S16 1.812, C18 1.510, H19 1.087, H22 1.087
C13: H9 1.088, H10 1.091, H20 1.085, N24 1.460
O15: S5 1.487
S16: C7 1.802, C12 1.812
C17: S5 1.829, H6 1.090, H21 1.087, N24 1.434
C18: O11 1.225, C12 1.510, N24 1.363
N24: C13 1.460, C17 1.434, C18 1.363

Double bonds: S5=O15, O11=C18

SMILES: CSCC(=O)N(C)C[S@](C)=O

Atoms in the order of the SMILES: C7, S16, C12, C18, O11, N24, C13, C17, S5, C4, O15

atom  x (Å)   y (Å)   z (Å)
C1    -2.660  -0.049  0.173
C2    -1.359  0.328   0.512
C3    3.913   -1.371  -2.192
C4    -0.298  -0.508  0.168
H5    4.557   -2.026  -1.603
H6    -3.903  -1.544  -0.732
H7    -2.871  1.604   2.421
N8    -0.558  4.047   2.507
H9    2.395   -3.333  -1.519
C10   0.554   -2.634  -0.897
C11   1.839   -2.440  -1.258
H12   -2.017  -3.028  -1.303
C13   0.067   2.338   0.932
H14   4.393   -0.409  -2.334
O15   2.208   -0.074  -1.164
H16   0.227   -3.669  -0.932
C17   -2.894  -1.255  -0.477
H18   0.707   -0.231  0.438
C19   -0.515  -1.708  -0.511
H20   3.757   -1.857  -3.156
C21   -1.969  2.133   2.147
C22   -1.089  1.605   1.203
H23   -3.488  0.608   0.406
C24   2.592   -1.182  -1.486
H25   0.782   1.992   0.198
H26   1.170   4.117   1.397
C27   0.281   3.535   1.602
C28   -1.662  3.339   2.762
C29   -1.832  -2.085  -0.804
H30   -2.332  3.757   3.502

Bonds of each atom but hydrogen, with their lengths:
C1: C2 1.396, C17 1.390, H23 1.082
C2: C1 1.396, C4 1.394, C22 1.477
C3: H5 1.091, H14 1.084, H20 1.091, C24 1.510
C4: C2 1.394, H18 1.077, C19 1.396
N8: C27 1.336, C28 1.336
C10: C11 1.349, H16 1.086, C19 1.466
C11: H9 1.084, C10 1.349, C24 1.484
C13: C22 1.395, H25 1.082, C27 1.388
O15: C24 1.216
C17: C1 1.390, H6 1.080, C29 1.387
C19: C4 1.396, C10 1.466, C29 1.401
C21: H7 1.081, C22 1.394, C28 1.388
C22: C2 1.477, C13 1.395, C21 1.394
C24: C3 1.510, C11 1.484, O15 1.216
C27: N8 1.336, C13 1.388, H26 1.082
C28: N8 1.336, C21 1.388, H30 1.082
C29: H12 1.083, C17 1.387, C19 1.401

Double bonds: C10=C11, O15=C24
Aromatic bonds: C1:C2, C1:C17, C2:C4, C4:C19, N8:C27, N8:C28, C13:C22, C13:C27, C17:C29, C19:C29, C21:C22, C21:C28

SMILES: CC(=O)/C=C\c1cccc(-c2ccncc2)c1

Atoms in the order of the SMILES: C3, C24, O15, C11, C10, C19, C29, C17, C1, C2, C22, C21, C28, N8, C27, C13, C4

atom  x (Å)   y (Å)   z (Å)
O1    -1.376  0.688   -0.573
H2    -3.034  -0.267  -1.170
H3    0.989   1.402   -1.298
H4    1.451   1.031   2.291
C5    2.123   0.469   1.640
H6    -2.226  -1.010  0.230
H7    -1.291  -1.106  -2.527
O8    2.125   1.008   0.334
C9    -2.075  -0.552  -0.749
H10   3.141   0.548   2.008
N11   -1.439  -1.499  -1.608
C12   0.930   0.981   -0.306
C13   -0.236  0.546   0.179
H14   -0.539  -1.777  -1.240
H15   -0.364  0.115   1.165
H16   1.817   -0.579  1.628

Bonds of each atom but hydrogen, with their lengths:
O1: C9 1.434, C13 1.373
C5: H4 1.091, O8 1.413, H10 1.085, H16 1.092
O8: C5 1.413, C12 1.356
C9: O1 1.434, H2 1.085, H6 1.091, N11 1.428
N11: H7 1.010, C9 1.428, H14 1.011
C12: H3 1.079, O8 1.356, C13 1.336
C13: O1 1.373, C12 1.336, H15 1.084

Double bond: C12=C13

SMILES: CO/C=C/OCN

Atoms in the order of the SMILES: C5, O8, C12, C13, O1, C9, N11

atom  x (Å)   y (Å)   z (Å)
C1    0.611   0.616   -0.997
C2    -2.117  -2.051  -0.593
H3    1.611   2.749   -0.125
H4    2.700   0.253   -0.812
O5    3.464   0.909   1.813
P6    2.012   1.219   1.261
H7    -0.520  -1.266  0.593
O8    0.950   1.035   2.247
C9    1.811   0.158   -0.185
H10   -1.384  1.029   0.827
H11   -2.821  -1.721  -1.359
H12   0.125   -1.270  -1.824
H13   -2.694  -2.418  0.255
O14   0.486   1.792   -1.295
H15   3.411   0.602   2.722
O16   2.218   2.643   0.632
H17   1.713   -0.877  0.133
C18   -0.401  -0.418  -1.383
H19   -1.542  -2.883  -0.999
H20   -1.069  0.014   -2.129
H21   -2.633  -0.127  1.261
H22   -2.692  0.671   -0.313
C23   -1.215  -0.900  -0.168
C24   -2.024  0.241   0.436

Bonds of each atom but hydrogen, with their lengths:
C1: C9 1.520, O14 1.220, C18 1.497
C2: H11 1.091, H13 1.089, H19 1.090, C23 1.523
O5: P6 1.584, H15 0.961
P6: O5 1.584, O8 1.461, C9 1.805, O16 1.570
O8: P6 1.461
C9: C1 1.520, H4 1.092, P6 1.805, H17 1.087
O14: C1 1.220
O16: H3 0.976, P6 1.570
C18: C1 1.497, H12 1.094, H20 1.091, C23 1.540
C23: C2 1.523, H7 1.094, C18 1.540, C24 1.524
C24: H10 1.088, H21 1.089, H22 1.092, C23 1.524

Double bonds: C1=O14, P6=O8

SMILES: CC(C)CC(=O)CP(=O)(O)O

Atoms in the order of the SMILES: C2, C23, C24, C18, C1, O14, C9, P6, O8, O16, O5

atom  x (Å)   y (Å)   z (Å)
C1    -1.480  1.123   -0.381
C2    1.019   -1.604  0.068
H3    -1.555  -1.643  -0.892
H4    0.441   1.014   3.586
H5    -3.015  1.937   0.284
C6    0.328   -0.562  -0.812
O7    -1.744  1.369   -1.525
C8    -0.776  -1.299  -1.574
C9    -0.061  0.512   2.763
O10   0.070   2.634   1.289
H11   1.706   -0.683  -2.454
O12   -2.312  1.383   0.644
S13   0.511   1.280   1.287
C14   1.302   0.083   -1.792
H15   2.124   0.559   -1.264
H16   -1.136  0.646   2.822
H17   0.209   -0.540  2.734
H18   1.836   -1.188  0.647
H19   1.421   -2.379  -0.583
O20   1.896   0.982   1.135
N21   -0.314  0.484   0.069
H22   -0.328  -2.174  -2.041
H23   -1.226  -0.686  -2.347
H24   0.296   -2.073  0.736
H25   0.784   0.824   -2.397

Bonds of each atom but hydrogen, with their lengths:
C1: O7 1.200, O12 1.346, N21 1.404
C2: C6 1.529, H18 1.084, H19 1.089, H24 1.090
C6: C2 1.529, C8 1.531, C14 1.525, N21 1.511
O7: C1 1.200
C8: H3 1.091, C6 1.531, H22 1.088, H23 1.084
C9: H4 1.087, S13 1.759, H16 1.085, H17 1.086
O10: S13 1.424
O12: C1 1.346, H5 0.965
S13: C9 1.759, O10 1.424, O20 1.425, N21 1.673
C14: C6 1.525, H11 1.090, H15 1.087, H25 1.088
O20: S13 1.425
N21: C1 1.404, C6 1.511, S13 1.673

Double bonds: C1=O7, O10=S13, S13=O20

SMILES: CC(C)(C)N(C(=O)O)S(C)(=O)=O

Atoms in the order of the SMILES: C8, C6, C2, C14, N21, C1, O7, O12, S13, C9, O20, O10

atom  x (Å)   y (Å)   z (Å)
H1    3.159   -0.001  1.887
H2    -1.255  -2.213  -2.930
C3    2.702   1.995   1.346
C4    -0.610  -0.108  -0.341
C5    3.863   2.549   1.952
C6    -1.410  -1.672  -2.005
C7    -1.796  -0.291  0.365
C8    -0.434  -0.811  -1.532
H9    -4.494  -2.571  -1.410
H10   -3.697  -1.280  0.462
H11   0.047   1.534   0.867
H12   0.960   1.323   -0.640
C13   -2.600  -1.849  -1.294
C14   2.473   0.670   1.391
C15   4.841   3.048   2.457
N16   -3.561  -2.756  -1.740
H17   -3.546  -2.929  -2.730
H18   0.482   -0.683  -2.095
C19   0.459   0.795   0.175
C20   -2.782  -1.149  -0.101
H21   2.021   2.674   0.855
H22   5.703   3.479   2.901
O23   1.430   0.004   0.869
H24   -1.951  0.244   1.293

Bonds of each atom but hydrogen, with their lengths:
C3: C5 1.422, C14 1.345, H21 1.080
C4: C7 1.392, C8 1.394, C19 1.491
C5: C3 1.422, C15 1.209
C6: H2 1.083, C8 1.385, C13 1.397
C7: C4 1.392, C20 1.388, H24 1.082
C8: C4 1.394, C6 1.385, H18 1.083
C13: C6 1.397, N16 1.395, C20 1.395
C14: H1 1.080, C3 1.345, O23 1.343
C15: C5 1.209, H22 1.061
N16: H9 1.007, C13 1.395, H17 1.005
C19: C4 1.491, H11 1.093, H12 1.093, O23 1.432
C20: C7 1.388, H10 1.082, C13 1.395
O23: C14 1.343, C19 1.432

Double bond: C3=C14
Triple bond: C5#C15
Aromatic bonds: C4:C7, C4:C8, C6:C8, C6:C13, C7:C20, C13:C20

SMILES: C#C/C=C/OCc1ccc(N)cc1

Atoms in the order of the SMILES: C15, C5, C3, C14, O23, C19, C4, C8, C6, C13, N16, C20, C7

atom  x (Å)   y (Å)   z (Å)
H1    2.855   3.043   -0.448
C2    -2.833  -2.480  -0.227
C3    -1.879  -1.871  0.191
H4    -0.224  1.870   0.772
N5    0.571   -1.333  -0.032
C6    -0.151  -0.067  -0.159
O7    1.607   1.544   -1.615
H8    -0.623  -1.096  1.743
H9    1.026   0.804   1.397
H10   -3.674  -3.013  -0.592
C11   0.508   1.110   0.488
C12   -0.721  -1.159  0.669
O13   2.265   2.660   0.214
H14   -0.646  0.125   -1.102
C15   1.500   1.761   -0.437
H16   0.421   -1.897  -0.862

Bonds of each atom but hydrogen, with their lengths:
C2: C3 1.207, H10 1.060
C3: C2 1.207, C12 1.441
N5: C6 1.463, C12 1.480, H16 1.015
C6: N5 1.463, C11 1.496, C12 1.484, H14 1.082
O7: C15 1.203
C11: H4 1.093, C6 1.496, H9 1.090, C15 1.504
C12: C3 1.441, N5 1.480, C6 1.484, H8 1.080
O13: H1 0.966, C15 1.348
C15: O7 1.203, C11 1.504, O13 1.348

Double bond: O7=C15
Triple bond: C2#C3

SMILES: C#C[C@H]1N[C@@H]1CC(=O)O

Atoms in the order of the SMILES: C2, C3, C12, N5, C6, C11, C15, O7, O13